Geometry, calculated (isolated molecules, Å, at the energy minimum)

24
C10H11FOS
H -1.72 0.41 3.27
H 3.37 0.75 0.68
C 3.49 1.32 -0.24
H -1.89 -3.33 1.24
F -1.97 -2.14 3.52
H -1.58 -2.17 -0.94
S 2.89 0.33 -1.62
H -1.41 1.59 1.09
C -1.78 -2.26 1.19
O 2.84 1.23 -2.80
H 0.47 1.15 -2.66
C -1.61 -1.60 -0.02
C 0.22 0.62 -1.74
C -1.69 -0.13 2.34
H 4.54 1.52 -0.43
C -1.81 -1.51 2.35
H -1.67 1.49 -1.36
H 1.12 -0.41 -0.10
H 2.91 2.24 -0.21
C 1.24 0.15 -1.02
C -1.23 0.49 -1.38
C -1.48 -0.21 -0.08
C -1.52 0.51 1.12
H -1.73 -0.05 -2.19

Structure: C[S@](=O)/C=C/Cc1ccc(F)cc1

24
C10H11FOS
O -1.59 -0.95 2.10
C 1.70 1.74 -0.61
C -0.97 2.06 -1.30
C 0.45 -2.26 0.96
H 2.02 0.54 1.74
H -3.07 -3.05 0.79
S -1.09 -2.32 1.84
H 2.74 1.63 -0.34
H 0.73 -3.23 0.56
C -2.04 -2.94 0.44
H -1.65 -3.91 0.13
H -1.99 -2.21 -0.36
C 1.27 -1.21 0.82
F -0.30 3.44 -3.08
C 0.03 2.68 -2.03
H -1.38 0.77 0.37
H 2.12 3.04 -2.29
C 0.72 1.10 0.14
C 1.37 2.54 -1.70
C 1.08 0.20 1.30
H 0.31 0.25 2.06
C -0.62 1.27 -0.22
H 2.18 -1.39 0.26
H -2.00 2.21 -1.59

Structure: C[S@](=O)/C=C\Cc1ccc(F)cc1

19
C5H9NO3S
H -2.00 1.97 -2.04
O 0.57 -1.05 0.97
O 0.48 1.95 0.50
O 0.56 -2.26 -0.92
H -0.70 0.81 1.84
H -2.31 0.05 -0.49
S -0.17 1.30 -0.66
C 2.66 -1.76 0.16
N -1.44 0.17 1.52
H 3.12 -2.32 -0.64
C 1.17 -1.75 -0.03
C -0.83 -0.96 0.86
H -1.33 -1.91 0.93
H -0.88 3.30 -1.67
H -2.04 2.76 -0.43
C -1.38 0.15 0.06
C -1.42 2.45 -1.26
H 3.02 -0.73 0.17
H 2.90 -2.21 1.12

Structure: CC(=O)O[C@H]1N[C@H]1[S@@](C)=O

26
C7H13NO4S
O -1.56 0.54 4.93
O -0.65 1.40 1.33
C 1.81 -1.27 -3.41
H -0.08 -1.35 3.46
C -0.60 1.47 2.73
H 0.38 0.45 -4.62
H -1.18 -1.43 2.05
H 1.15 -2.09 -3.72
C 0.08 0.50 -3.57
O 1.14 0.02 1.39
H 2.32 -0.89 -4.29
H -1.75 -1.97 3.65
H 1.75 -0.71 -0.90
H -0.63 1.24 -1.12
N 1.06 -0.20 -2.77
H -0.96 2.45 3.04
C 1.01 -0.12 -1.43
H -0.91 0.06 -3.47
H 2.54 -1.66 -2.72
C 0.32 0.62 0.74
H 0.04 1.54 -3.27
S -1.73 0.32 3.52
O -3.02 0.46 2.92
C 0.16 0.64 -0.70
H 0.40 1.27 3.12
C -1.11 -1.28 3.12

Structure: CN(C)/C=C/C(=O)OCS(C)(=O)=O

26
C7H13NO4S
H 2.42 -1.77 -1.03
O -0.48 0.45 0.73
H -4.04 0.02 -1.42
H 3.41 -2.71 1.94
N 2.03 -1.49 0.94
C 0.13 0.68 -0.29
C 1.75 -0.61 2.06
H -2.29 -0.31 -1.37
C -3.09 0.32 -0.98
H 2.89 -3.30 0.35
H -3.13 0.29 0.10
H 2.47 -0.84 2.85
C -1.32 2.49 -0.70
H -1.48 2.43 0.37
S -2.84 1.98 -1.52
H 1.88 0.42 1.74
O -3.86 2.81 -0.95
H 0.74 -0.73 2.43
H -1.17 3.51 -1.04
C 1.88 -1.13 -0.34
C 1.20 -0.08 -0.90
H 1.38 0.11 -1.94
H 1.80 -3.42 1.74
C 2.56 -2.80 1.26
O -0.21 1.73 -1.11
O -2.61 1.96 -2.93

Structure: CN(C)/C=C\C(=O)OCS(C)(=O)=O